One bond to hydrogen stretched or pressed: computed positions (Å) and forces (eV/Å, ±0.009); atoms in the order of the SMILES, hydrogens last

molecule,bond,relaxed length (Å),length (Å),"force on H, away from its neighbour (eV/Å)",energy above the relaxed shape (eV)
C=C[C@H](CCO)N/C=C\Oc1ccccc1,C1–H18,1.08,1.40,-4.77,1.04

C=C[C@H](CCO)N/C=C\Oc1ccccc1:

atom,x (Å),y (Å),z (Å),Fx (eV/Å),Fy (eV/Å),Fz (eV/Å)
C1,2.04,-0.75,0.06,3.99,0.46,0.89
C2,1.62,-0.68,-1.20,0.46,0.06,-0.02
C3,0.19,-0.85,-1.63,-0.08,0.00,0.05
C4,0.02,-2.05,-2.56,0.06,0.00,-0.01
C5,-1.42,-2.39,-2.87,-0.04,-0.01,0.01
O6,-2.06,-1.44,-3.70,0.01,-0.01,0.00
N7,-0.32,0.35,-2.31,0.01,-0.01,0.00
C8,-0.35,1.59,-1.65,0.00,0.01,0.01
C9,-0.58,1.84,-0.36,-0.01,0.01,-0.01
O10,-0.90,0.85,0.55,0.00,-0.01,0.00
C11,-0.44,1.01,1.83,-0.01,-0.01,0.02
C12,0.63,1.83,2.16,0.02,0.02,-0.04
C13,1.04,1.90,3.49,-0.01,-0.01,0.04
C14,0.39,1.16,4.47,0.01,0.02,-0.02
C15,-0.67,0.34,4.12,-0.02,-0.01,0.00
C16,-1.10,0.26,2.80,0.03,0.01,0.00
H17,1.34,-0.93,0.87,0.26,0.02,0.16
H18,3.39,-0.60,0.39,-4.61,-0.52,-1.11
H19,2.33,-0.49,-2.00,-0.04,-0.01,0.01
H20,-0.42,-1.00,-0.74,-0.02,-0.01,0.01
H21,0.49,-2.91,-2.07,-0.01,0.00,0.00
H22,0.57,-1.87,-3.49,-0.01,0.00,0.02
H23,-1.47,-3.34,-3.40,0.01,0.02,0.00
H24,-1.98,-2.51,-1.93,0.01,0.00,-0.01
H25,-1.92,-0.58,-3.28,0.00,0.01,0.00
H26,0.11,0.45,-3.22,0.01,-0.01,0.00
H27,-0.23,2.45,-2.29,0.00,-0.01,0.01
H28,-0.63,2.85,0.00,0.00,0.01,0.00
H29,1.16,2.38,1.39,-0.01,-0.02,0.01
H30,1.87,2.54,3.75,0.00,-0.01,-0.01
H31,0.72,1.23,5.50,0.01,0.00,0.01
H32,-1.18,-0.24,4.88,0.00,0.00,0.00
H33,-1.93,-0.36,2.51,-0.01,0.00,0.00